# Computed conformers (gas phase, atoms numbered as in the SMILES, hydrogens last, ±0.1 kcal/mol)

## O=C[C@H](O)/C=C/C1CC1

conformer,shape,relative energy (kcal/mol)
1,O1-C2-C3-O4 1°; C2-C3-O4-H12 2°; C2-C3-C5-C6 -110°; C5-C6-C7-C8 20°; hydrogen bond O4-H···O1 2.04 Å,0.00
2,O1-C2-C3-O4 -1°; C2-C3-O4-H12 2°; C2-C3-C5-C6 117°; C5-C6-C7-C8 90°; hydrogen bond O4-H···O1 2.03 Å,0.25
3,O1-C2-C3-O4 -1°; C2-C3-O4-H12 2°; C2-C3-C5-C6 117°; C5-C6-C7-C8 -18°; hydrogen bond O4-H···O1 2.04 Å,0.34
4,O1-C2-C3-O4 0°; C2-C3-O4-H12 1°; C2-C3-C5-C6 116°; C5-C6-C7-C8 -33°; hydrogen bond O4-H···O1 2.03 Å,0.88
5,O1-C2-C3-O4 5°; C2-C3-O4-H12 -9°; C2-C3-C5-C6 16°; C5-C6-C7-C8 -20°; hydrogen bond O4-H···O1 2.06 Å,1.96

## O=C[C@H](O)/C=C\C1CC1

conformer,shape,relative energy (kcal/mol)
1,O1-C2-C3-O4 1°; C2-C3-O4-H12 1°; C2-C3-C5-C6 -89°; C5-C6-C7-C8 -147°; hydrogen bond O4-H···O1 2.04 Å,0.00
2,O1-C2-C3-O4 -1°; C2-C3-O4-H12 8°; C2-C3-C5-C6 67°; C5-C6-C7-C8 -144°; hydrogen bond O4-H···O1 2.05 Å,1.30
3,O1-C2-C3-O4 1°; C2-C3-O4-H12 1°; C2-C3-C5-C6 -101°; C5-C6-C7-C8 -60°; hydrogen bond O4-H···O1 2.04 Å,1.48
4,O1-C2-C3-O4 0°; C2-C3-O4-H12 2°; C2-C3-C5-C6 -96°; C5-C6-C7-C8 -61°; hydrogen bond O4-H···O1 2.05 Å,1.50
5,O1-C2-C3-O4 1°; C2-C3-O4-H12 0°; C2-C3-C5-C6 -108°; C5-C6-C7-C8 130°; hydrogen bond O4-H···O1 2.04 Å,2.20

## O=C[C@H](O)/C=C\CC(=O)O

conformer,shape,relative energy (kcal/mol)
1,O1-C2-C3-O4 1°; C2-C3-O4-H13 1°; C2-C3-C5-C6 -110°; C5-C6-C7-C8 77°; C6-C7-C8-O9 -34°; hydrogen bond O4-H···O1 2.01 Å,0.00
2,O1-C2-C3-O4 2°; C2-C3-O4-H13 1°; C2-C3-C5-C6 -105°; C5-C6-C7-C8 83°; C6-C7-C8-O9 -80°; hydrogen bond O4-H···O1 2.01 Å,0.03
3,O1-C2-C3-O4 -1°; C2-C3-O4-H13 9°; C2-C3-C5-C6 76°; C5-C6-C7-C8 102°; C6-C7-C8-O9 110°; hydrogen bond O4-H···O1 2.01 Å; hydrogen bond O10-H···O4 1.81 Å,1.36
4,O1-C2-C3-O4 1°; C2-C3-O4-H13 1°; C2-C3-C5-C6 -101°; C5-C6-C7-C8 -151°; C6-C7-C8-O9 -11°; hydrogen bond O4-H···O1 2.04 Å,1.55
5,O1-C2-C3-O4 -1°; C2-C3-O4-H13 0°; C2-C3-C5-C6 180°; C5-C6-C7-C8 -105°; C6-C7-C8-O9 -108°; hydrogen bond O4-H···O1 2.00 Å; hydrogen bond O10-H···O4 1.82 Å,1.65

## O=C[C@H](O)/C=C/CCO

conformer,shape,relative energy (kcal/mol)
1,O1-C2-C3-O4 1°; C2-C3-O4-H12 2°; C2-C3-C5-C6 -108°; C5-C6-C7-C8 106°; C6-C7-C8-O9 -65°; hydrogen bond O4-H···O1 2.04 Å,0.00
2,O1-C2-C3-O4 2°; C2-C3-O4-H12 1°; C2-C3-C5-C6 -108°; C5-C6-C7-C8 123°; C6-C7-C8-O9 63°; hydrogen bond O4-H···O1 2.04 Å,0.74
3,O1-C2-C3-O4 1°; C2-C3-O4-H12 1°; C2-C3-C5-C6 -105°; C5-C6-C7-C8 -118°; C6-C7-C8-O9 -61°; hydrogen bond O4-H···O1 2.04 Å,0.86
4,O1-C2-C3-O4 0°; C2-C3-O4-H12 3°; C2-C3-C5-C6 -106°; C5-C6-C7-C8 -118°; C6-C7-C8-O9 60°; hydrogen bond O4-H···O1 2.04 Å,1.22
5,O1-C2-C3-O4 1°; C2-C3-O4-H12 2°; C2-C3-C5-C6 -109°; C5-C6-C7-C8 -115°; C6-C7-C8-O9 -175°; hydrogen bond O4-H···O1 2.04 Å,1.41

## O=C[C@H](O)/C=C/O

conformer,shape,relative energy (kcal/mol)
1,O1-C2-C3-O4 1°; C2-C3-O4-H10 3°; C2-C3-C5-C6 -117°; C5-C6-O7-H13 0°; hydrogen bond O4-H···O1 2.04 Å,0.00
2,O1-C2-C3-O4 -2°; C2-C3-O4-H10 3°; C2-C3-C5-C6 116°; C5-C6-O7-H13 -178°; hydrogen bond O4-H···O1 2.02 Å,1.19
3,O1-C2-C3-O4 0°; C2-C3-O4-H10 2°; C2-C3-C5-C6 -117°; C5-C6-O7-H13 176°; hydrogen bond O4-H···O1 2.04 Å,1.20
4,O1-C2-C3-O4 6°; C2-C3-O4-H10 -8°; C2-C3-C5-C6 23°; C5-C6-O7-H13 -2°; hydrogen bond O4-H···O1 2.06 Å,2.08
5,O1-C2-C3-O4 -152°; C2-C3-O4-H10 -168°; C2-C3-C5-C6 -120°; C5-C6-O7-H13 -2°,3.04

## O=C[C@H](O)/C=C\c1ccc(C(F)(F)F)cc1

conformer,shape,relative energy (kcal/mol)
1,O1-C2-C3-O4 -2°; C2-C3-O4-H19 4°; C2-C3-C5-C6 -140°; C5-C6-C7-C8 -40°; C9-C10-C11-F12 -162°; hydrogen bond O4-H···O1 2.04 Å,0.00
2,O1-C2-C3-O4 1°; C2-C3-O4-H19 1°; C2-C3-C5-C6 -100°; C5-C6-C7-C8 -87°; C9-C10-C11-F12 29°; hydrogen bond O4-H···O1 2.04 Å,1.41
3,O1-C2-C3-O4 -14°; C2-C3-O4-H19 19°; C2-C3-C5-C6 37°; C5-C6-C7-C8 43°; C9-C10-C11-F12 148°; hydrogen bond O4-H···O1 2.08 Å,1.95
4,O1-C2-C3-O4 -140°; C2-C3-O4-H19 73°; C2-C3-C5-C6 -102°; C5-C6-C7-C8 -143°; C9-C10-C11-F12 -22°,2.51